## Conformers, calculated (gas phase, atoms numbered as in the SMILES, hydrogens last, from a machine-learned potential, ±0.4 kJ/mol)

### C/N=C(/F)COC(F)(F)F

conformer: shape | ΔE (kJ/mol)
1: N2-C3-C5-O6 59°; C3-C5-O6-C7 -172°; C5-O6-C7-F8 -59° | 0.00
2: N2-C3-C5-O6 120°; C3-C5-O6-C7 -89°; C5-O6-C7-F8 58° | 0.52
3: N2-C3-C5-O6 119°; C3-C5-O6-C7 -84°; C5-O6-C7-F8 -58° | 0.69

### O=C(O)COCCc1ccccc1

1: O1-C2-O3-H14 -180°; O1-C2-C4-O5 167°; C2-C4-O5-C6 -84°; C4-O5-C6-C7 164°; O5-C6-C7-C8 -64°; hydrogen bond O3-H···O5 2.06 Å | 0.00
2: O1-C2-O3-H14 180°; O1-C2-C4-O5 -169°; C2-C4-O5-C6 -157°; C4-O5-C6-C7 173°; O5-C6-C7-C8 -60°; hydrogen bond O3-H···O5 1.93 Å | 2.73
3: O1-C2-O3-H14 0°; O1-C2-C4-O5 1°; C2-C4-O5-C6 -76°; C4-O5-C6-C7 178°; O5-C6-C7-C8 179° | 4.13
4: O1-C2-O3-H14 0°; O1-C2-C4-O5 3°; C2-C4-O5-C6 -75°; C4-O5-C6-C7 -173°; O5-C6-C7-C8 66° | 5.28

### CC[C@@H]1CC[C@H](COC)C1

1: C1-C2-C3-C4 -64°; C5-C6-C7-O8 -56°; C6-C7-O8-C9 -180° | 0.00
2: C1-C2-C3-C4 -63°; C5-C6-C7-O8 178°; C6-C7-O8-C9 179° | 0.33
3: C1-C2-C3-C4 -178°; C5-C6-C7-O8 178°; C6-C7-O8-C9 179° | 0.48
4: C1-C2-C3-C4 -179°; C5-C6-C7-O8 64°; C6-C7-O8-C9 -179° | 0.82
5: C1-C2-C3-C4 -64°; C5-C6-C7-O8 63°; C6-C7-O8-C9 -180° | 0.85

### O=C(OCC#COC(F)(F)F)c1nc2ccncc2s1

1: O1-C2-O3-C4 2°; C2-O3-C4-C5 77°; C6-O7-C8-F9 60°; O1-C2-C12-N13 -179° | 0.00
2: O1-C2-O3-C4 1°; C2-O3-C4-C5 76°; C6-O7-C8-F9 -60°; O1-C2-C12-N13 179° | 0.03
3: O1-C2-O3-C4 -2°; C2-O3-C4-C5 -78°; C6-O7-C8-F9 61°; O1-C2-C12-N13 -180° | 0.35
4: O1-C2-O3-C4 0°; C2-O3-C4-C5 178°; C6-O7-C8-F9 -60°; O1-C2-C12-N13 179° | 1.38
5: O1-C2-O3-C4 1°; C2-O3-C4-C5 -179°; C6-O7-C8-F9 -60°; O1-C2-C12-N13 180° | 1.47